Conformers (computed, isolated molecules, atoms numbered as in the SMILES, hydrogens last, machine-learned potential, ±0.1 kcal/mol)

CCc1cc2ccc(O)cc2o1:

| conformer | shape | ΔE (kcal/mol) |
| --- | --- | --- |
| 1 | C1-C2-C3-C4 116°; C7-C8-O9-H21 0° | 0.00 |
| 2 | C1-C2-C3-C4 116°; C7-C8-O9-H21 -179° | 0.07 |

CCc1ccc2cc(-c3ccccc3)oc2c1:

| conformer | shape | ΔE (kcal/mol) |
| --- | --- | --- |
| 1 | C1-C2-C3-C4 82°; C7-C8-C9-C10 176° | 0.00 |
| 2 | C1-C2-C3-C4 88°; C7-C8-C9-C10 -180° | 0.00 |
| 3 | C1-C2-C3-C4 -78°; C7-C8-C9-C10 7° | 0.04 |